# Geometry (computed, gas phase, Å, at the energy minimum)

## O=[N+]([O-])[C@@H]1CC[C@@H](Cc2ccccc2)CC1, C13H17NO2

33
O=[N+]([O-])[C@@H]1CC[C@@H](Cc2ccccc2)CC1
O 0.530 -3.414 -3.256
N -0.591 -3.404 -2.770
O -1.436 -4.271 -2.936
C -0.955 -2.234 -1.902
C -0.880 -0.956 -2.722
C -1.226 0.238 -1.838
C -0.316 0.323 -0.616
C -0.684 1.528 0.253
C 0.269 1.743 1.397
C -0.086 1.429 2.707
C 0.819 1.594 3.752
C 2.096 2.077 3.497
C 2.462 2.398 2.193
C 1.554 2.232 1.155
C -0.374 -0.983 0.172
C -0.025 -2.185 -0.701
H -1.979 -2.439 -1.594
H 0.133 -0.855 -3.113
H -1.561 -1.019 -3.572
H -1.155 1.157 -2.423
H -2.266 0.157 -1.502
H 0.714 0.458 -0.968
H -0.703 2.421 -0.377
H -1.697 1.390 0.639
H -1.080 1.052 2.912
H 0.525 1.346 4.762
H 2.801 2.207 4.307
H 3.452 2.780 1.987
H 1.843 2.489 0.143
H -1.384 -1.105 0.580
H 0.306 -0.941 1.023
H 1.001 -2.103 -1.060
H -0.106 -3.112 -0.131

Rotational constants (GHz): 1.408, 0.213, 0.207

## C/N=C(\C)CCCl, C5H10ClN

17
C/N=C(\C)CCCl
C -1.693 0.639 1.437
N -0.647 -0.201 0.874
C -0.025 0.236 -0.148
C -0.290 1.560 -0.817
C 1.063 -0.610 -0.751
C 1.266 -1.918 -0.023
Cl 2.584 -2.848 -0.802
H -1.305 1.611 1.749
H -2.117 0.145 2.306
H -2.495 0.816 0.716
H -0.086 2.383 -0.130
H 0.332 1.686 -1.700
H -1.336 1.640 -1.113
H 1.995 -0.039 -0.756
H 0.825 -0.800 -1.800
H 1.549 -1.764 1.011
H 0.376 -2.537 -0.053

Rotational constants (GHz): 5.351, 0.873, 0.765

## CN(C)[C@H]1C[C@@H]1Cc1ccccc1, C12H17N

30
CN(C)[C@H]1C[C@@H]1Cc1ccccc1
C 0.799 0.448 2.039
N 1.713 -0.536 1.482
C 3.084 -0.235 1.849
C 1.567 -0.604 0.060
C 1.903 -1.898 -0.623
C 0.469 -1.456 -0.487
C -0.312 -0.983 -1.690
C -1.358 0.024 -1.292
C -2.581 -0.394 -0.767
C -3.524 0.531 -0.332
C -3.255 1.893 -0.416
C -2.041 2.322 -0.940
C -1.101 1.392 -1.373
H -0.222 0.200 1.752
H 0.873 0.441 3.125
H 1.016 1.467 1.682
H 3.182 -0.244 2.934
H 3.746 -0.992 1.433
H 3.409 0.751 1.483
H 1.790 0.313 -0.491
H 2.353 -1.853 -1.604
H 2.238 -2.705 0.012
H -0.108 -1.973 0.269
H -0.783 -1.835 -2.184
H 0.375 -0.535 -2.411
H -2.796 -1.453 -0.701
H -4.468 0.189 0.069
H -3.988 2.613 -0.080
H -1.825 3.379 -1.014
H -0.158 1.732 -1.783

Rotational constants (GHz): 1.424, 0.478, 0.415

## Cc1cccc(C(=O)NCS)c1, C9H11NOS

23
Cc1cccc(C(=O)NCS)c1
C 3.620 0.219 0.532
C 2.155 0.483 0.733
C 1.723 1.476 1.614
C 0.368 1.700 1.829
C -0.581 0.940 1.156
C -0.165 -0.049 0.266
C -1.120 -0.910 -0.492
O -0.796 -1.990 -0.957
N -2.393 -0.427 -0.627
C -3.320 -1.144 -1.460
S -3.038 -0.966 -3.250
C 1.196 -0.275 0.068
H 4.198 1.139 0.597
H 3.805 -0.236 -0.439
H 3.996 -0.464 1.295
H 2.455 2.076 2.139
H 0.052 2.464 2.525
H -1.632 1.099 1.353
H -2.521 0.566 -0.536
H -4.325 -0.776 -1.275
H -3.268 -2.196 -1.204
H -1.900 -1.670 -3.248
H 1.490 -1.058 -0.618

Rotational constants (GHz): 1.918, 0.377, 0.339

## C#Cc1nc(S(=O)(=O)COC)ncc1S, C8H8N2O3S2

23
C#Cc1nc(S(=O)(=O)COC)ncc1S
C 1.237 -3.798 1.443
C 0.751 -2.694 1.439
C 0.139 -1.402 1.468
N 0.661 -0.453 0.680
C 0.071 0.728 0.716
S 0.832 1.989 -0.320
O -0.145 3.003 -0.567
O 2.105 2.316 0.248
C 1.132 1.065 -1.833
O -0.038 0.547 -2.369
C -0.740 1.454 -3.216
N -0.973 1.103 1.443
C -1.478 0.163 2.234
C -0.965 -1.135 2.293
S -1.721 -2.291 3.362
H 1.683 -4.762 1.429
H 1.644 1.777 -2.489
H 1.797 0.249 -1.562
H -1.073 2.331 -2.664
H -1.595 0.908 -3.599
H -0.101 1.761 -4.047
H -2.327 0.445 2.845
H -0.897 -3.303 3.066

Rotational constants (GHz): 0.878, 0.288, 0.268

## CS[C@H]1S[C@@H]1/C=N/[C@@H]1CCCOC1, C9H15NOS2

28
CS[C@H]1S[C@@H]1/C=N/[C@@H]1CCCOC1
C 1.477 5.145 0.926
S -0.098 4.316 1.184
C 0.475 2.642 1.173
S 1.483 2.038 2.571
C -0.226 1.677 2.039
C -0.481 0.300 1.550
N -0.339 -0.005 0.328
C -0.581 -1.384 -0.047
C 0.682 -1.985 -0.653
C 0.374 -3.360 -1.236
C -0.805 -3.268 -2.187
O -1.945 -2.726 -1.541
C -1.699 -1.412 -1.086
H 1.277 6.213 0.910
H 1.922 4.849 -0.021
H 2.151 4.913 1.749
H 0.804 2.254 0.218
H -0.963 2.080 2.724
H -0.783 -0.434 2.304
H -0.895 -1.989 0.814
H 1.031 -1.312 -1.441
H 1.468 -2.038 0.101
H 1.243 -3.758 -1.763
H 0.125 -4.059 -0.434
H -1.102 -4.248 -2.552
H -0.543 -2.640 -3.049
H -1.420 -0.759 -1.922
H -2.631 -1.049 -0.657

Rotational constants (GHz): 1.476, 0.227, 0.216